**Electron affinities of radicals (computed, gas phase, 298.15 K, machine-learned potential, ±1.9 kJ/mol)**

| radical | anion | electron affinity (kJ/mol) |
| --- | --- | --- |
| CCC1CCC([NH])C1 | CCC1CCC([NH-])C1 | 86 |
| [C]#Cc1coc(Cl)n1 | [C-]#Cc1coc(Cl)n1 | 333 |